Distorted molecules: computed positions (Å) and forces (kJ/mol/Å, ±0.9); atoms in the order of the SMILES, hydrogens last

C[Si](C)(C)C[C@H](F)c1ccc(C(F)(F)F)cc1

Energy above the relaxed shape: 174.3 kJ/mol

atom  x (Å)   y (Å)   z (Å)   Fx (kJ/mol/Å)  Fy (kJ/mol/Å)  Fz (kJ/mol/Å)
C1    -0.380  -1.138  1.590   82.8           -142.0         -155.0
Si2   -1.695  0.092   1.403   50.3           238.9          -121.7
C3    -1.071  1.714   2.170   -143.3         198.5          28.3
C4    -3.262  -0.342  2.201   -79.4          -207.6         162.7
C5    -2.074  0.452   -0.512  -236.2         53.5           345.6
C6    -1.081  1.238   -1.262  -228.9         216.1          110.8
F7    -1.662  1.456   -2.502  45.7           -2.1           -117.0
C8    0.195   0.543   -1.318  -67.7          192.6          -39.5
C9    1.307   1.126   -0.807  202.2          381.0          157.8
C10   2.571   0.565   -0.932  91.4           25.9           208.9
C11   2.615   -0.723  -1.458  308.5          69.2           96.2
C12   3.971   -1.466  -1.446  -6.5           51.5           68.4
F13   5.042   -0.625  -1.186  -148.0         -119.5         -19.4
F14   4.189   -2.019  -2.633  25.2           -26.3          22.0
F15   3.990   -2.461  -0.491  12.9           117.3          -116.5
C16   1.523   -1.292  -1.982  -180.5         -120.1         -177.3
C17   0.274   -0.603  -1.981  207.3          -373.1         -73.5
H18   -0.150  -1.419  2.600   15.0           -5.2           45.8
H19   0.556   -0.870  1.037   -62.9          7.4            65.3
H20   -0.708  -2.055  1.045   12.6           31.3           48.4
H21   -0.141  2.079   1.725   -1.3           -16.9          3.1
H22   -1.829  2.625   2.053   127.1          -186.0         -0.6
H23   -0.919  1.692   3.272   0.6            -33.1          -60.6
H24   -4.050  0.420   2.058   44.4           -35.0          45.4
H25   -3.639  -1.301  1.729   22.3           91.7           52.0
H26   -3.045  -0.630  3.339   -72.9          86.8           -223.4
H27   -3.111  0.977   -0.415  173.7          -42.6          -40.1
H28   -2.333  -0.489  -0.928  14.0           -97.0          -79.5
H29   -1.071  2.288   -0.815  67.7           -131.8         -33.4
H30   1.227   2.212   -0.324  8.3            -246.5         -101.2
H31   3.500   0.985   -0.386  -172.4         -48.8          -127.1
H32   1.669   -2.245  -2.526  -48.7          54.0           50.8
H33   -0.538  -1.139  -2.416  -62.9          17.9           -25.9

Bond to hydrogen, length, relaxed length, force on H away from its neighbour:
C1–H18 1.073 1.092 47.7
C1–H19 1.120 1.090 -83.1
C1–H20 1.116 1.091 -53.1
C3–H21 1.094 1.091 -8.0
C3–H22 1.191 1.092 -223.1
C3–H23 1.113 1.091 -59.3
C4–H24 1.105 1.090 -61.6
C4–H25 1.133 1.091 -106.7
C4–H26 1.194 1.091 -247.2
C5–H27 1.166 1.094 -176.9
C5–H28 1.061 1.094 113.8
C6–H29 1.141 1.092 -133.8
C9–H30 1.191 1.082 -266.3
C10–H31 1.157 1.080 -216.2
C16–H32 1.107 1.081 -77.9
C17–H33 1.066 1.079 49.5

NC(=O)[C@](N)(O)C[C@@H]1CO1

Energy above the relaxed shape: 29.9 kJ/mol

atom  x (Å)   y (Å)   z (Å)   Fx (kJ/mol/Å)  Fy (kJ/mol/Å)  Fz (kJ/mol/Å)
N1    -2.005  -1.861  0.399   -53.2          -124.9         -84.6
C2    -1.591  -1.226  -0.693  126.7          171.0          46.4
O3    -1.700  -1.603  -1.834  -33.8          -40.7          -89.2
C4    -0.753  0.117   -0.408  -160.4         -258.0         -14.2
N5    -1.304  0.731   0.744   23.8           173.2          93.7
O6    -0.858  0.871   -1.553  -27.8          -32.6          -193.5
C7    0.666   -0.354  -0.157  102.4          158.4          -35.1
C8    1.570   0.891   -0.111  69.4           -102.4         137.5
C9    2.761   0.904   0.791   -73.4          -65.7          -6.4
O10   1.570   1.599   1.157   -10.3          14.6           -42.0
H11   -2.581  -2.676  0.263   9.9            5.2            16.5
H12   -1.992  -1.388  1.255   1.0            67.8           107.6
H13   -2.151  1.296   0.525   99.1           -64.6          3.0
H14   -0.580  1.371   1.126   -91.9          -45.0          -12.0
H15   -1.119  0.220   -2.280  41.0           97.1           117.0
H16   0.751   -0.925  0.762   2.3            -3.8           7.6
H17   1.010   -0.937  -1.012  -18.1          -20.1          5.2
H18   1.580   1.516   -0.985  -9.4           18.4           -9.8
H19   3.614   1.529   0.567   0.7            5.1            -2.8
H20   2.948   0.014   1.416   2.0            47.0           -44.7

Bond to hydrogen, length, relaxed length, force on H away from its neighbour:
N1–H11 1.007 1.003 -12.1
N1–H12 0.978 1.006 127.0
N5–H13 1.041 1.011 -116.3
N5–H14 1.039 1.012 -96.2
O6–H15 1.010 0.968 -157.4
C7–H16 1.085 1.090 8.6
C7–H17 1.091 1.091 1.0
C8–H18 1.075 1.081 18.6
C9–H19 1.081 1.081 4.1
C9–H20 1.103 1.083 -62.9

N=C(Cl)CC(F)(F)F

Energy above the relaxed shape: 8.0 kJ/mol

atom  x (Å)   y (Å)   z (Å)   Fx (kJ/mol/Å)  Fy (kJ/mol/Å)  Fz (kJ/mol/Å)
N1    1.962   -0.668  -0.443  -75.1          -56.9          -89.6
C2    1.061   -0.239  0.303   27.9           17.8           88.5
Cl3   1.437   0.748   1.714   -13.4          13.5           8.6
C4    -0.389  -0.586  0.152   -3.2           -33.4          47.3
C5    -1.198  0.554   -0.378  -112.0         104.5          -16.0
F6    -0.682  1.047   -1.502  10.4           -9.3           -5.4
F7    -2.464  0.150   -0.677  84.2           19.2           41.6
F8    -1.301  1.605   0.480   -0.3           -94.3          -41.3
H9    2.885   -0.368  -0.214  58.5           28.2           32.6
H10   -0.850  -0.939  1.096   39.9           28.5           -49.2
H11   -0.422  -1.376  -0.584  -17.0          -17.6          -17.0

Bond to hydrogen, length, relaxed length, force on H away from its neighbour:
N1–H9 0.997 1.017 70.1
C4–H10 1.108 1.087 -67.6
C4–H11 1.080 1.087 25.0

CS(=O)(=O)C(=O)C(=O)CN

Energy above the relaxed shape: 173.2 kJ/mol

atom  x (Å)   y (Å)   z (Å)   Fx (kJ/mol/Å)  Fy (kJ/mol/Å)  Fz (kJ/mol/Å)
C1    -1.948  -0.632  -1.788  -510.4         -91.7          600.6
S2    -0.965  0.324   -0.814  139.8          93.1           -51.2
O3    0.104   0.545   -1.746  117.6          68.3           29.7
O4    -1.596  1.448   -0.182  -16.1          -33.1          -12.9
C5    -0.403  -0.726  0.602   -36.3          -23.6          -7.9
O6    -0.797  -1.848  0.702   9.1            -1.3           1.4
C7    0.400   0.041   1.684   5.1            11.5           -1.6
O8    0.078   -0.073  2.834   -1.8           -3.1           -2.8
C9    1.567   0.822   1.133   0.7            -0.2           1.1
N10   2.233   -0.058  0.183   2.1            -1.2           -0.6
H11   -2.574  -0.108  -2.394  -93.0          147.0          -218.7
H12   -1.706  -1.605  -1.934  139.0          -235.2         -106.6
H13   -2.957  -0.923  -0.845  247.4          69.5           -230.9
H14   2.198   1.129   1.965   0.2            0.0            0.2
H15   1.182   1.721   0.649   0.0            -0.3           0.0
H16   2.259   0.324   -0.749  -2.7           0.3            -0.6
H17   3.159   -0.313  0.482   -0.7           -0.3           0.5

Bond to hydrogen, length, relaxed length, force on H away from its neighbour:
C1–H11 1.017 1.087 263.4
C1–H12 1.013 1.085 274.4
C1–H13 1.411 1.086 -345.5
C9–H14 1.088 1.088 0.3
C9–H15 1.091 1.091 -0.2
N10–H16 1.008 1.008 0.6
N10–H17 1.006 1.006 -0.4

N#CC/C=C/C=C\C=C\Cc1ccccc1

Energy above the relaxed shape: 327.3 kJ/mol

atom  x (Å)   y (Å)   z (Å)   Fx (kJ/mol/Å)  Fy (kJ/mol/Å)  Fz (kJ/mol/Å)
N1    -3.164  1.015   -1.564  -5.4           11.1           16.6
C2    -3.140  -0.004  -2.104  17.2           -89.1          -71.7
C3    -3.045  -1.287  -2.863  270.5          296.4          -177.0
C4    -1.787  -2.061  -2.627  -7.1           -129.9         -45.8
C5    -0.817  -1.785  -1.765  -4.5           257.7          180.5
C6    0.368   -2.575  -1.446  -697.4         -250.1         -703.0
C7    1.302   -2.300  -0.710  783.6          253.0          696.6
C8    1.490   -1.097  0.237   -996.8         -177.7         -870.2
C9    2.314   -0.905  1.084   1027.0         26.4           773.2
C10   2.542   0.302   2.022   -346.9         9.2            -406.0
C11   1.384   1.257   1.878   -9.7           180.9          -201.2
C12   1.440   2.307   0.884   27.4           -172.7         147.7
C13   0.365   3.131   0.661   -91.3          -9.7           13.1
C14   -0.781  2.932   1.420   -190.0         281.7          -106.8
C15   -0.799  1.967   2.384   -762.1         279.1          63.9
C16   0.141   1.132   2.508   623.4          -673.7         388.5
H17   -3.873  -1.835  -2.726  -285.9         -205.8         94.6
H18   -3.105  -1.057  -3.976  18.2           12.7           118.6
H19   -1.733  -2.987  -3.230  -0.1           44.9           37.7
H20   -0.912  -0.792  -1.192  0.9            -147.5         -80.1
H21   0.399   -3.468  -2.120  22.7           44.5           87.5
H22   2.128   -3.006  -0.609  -5.6           4.8            -13.9
H23   0.611   -0.394  0.112   115.6          -43.1          27.4
H24   3.214   -1.666  1.198   -174.4         122.2          -22.8
H25   2.552   -0.018  2.957   46.7           -147.7         408.4
H26   3.415   0.780   1.748   185.9          82.0           -38.6
H27   2.304   2.419   0.275   71.8           2.3            -24.5
H28   0.376   3.858   -0.128  7.5            23.5           -10.7
H29   -1.722  3.604   1.265   185.4          -126.1         23.7
H30   -1.771  1.773   2.982   160.4          60.7           -100.6
H31   0.065   0.282   3.362   12.7           180.1          -205.3

Bond to hydrogen, length, relaxed length, force on H away from its neighbour:
C3–H17 1.002 1.092 361.6
C3–H18 1.138 1.092 -114.4
C4–H19 1.106 1.083 -58.1
C5–H20 1.150 1.083 -167.3
C6–H21 1.119 1.084 -87.6
C7–H22 1.091 1.085 -8.6
C8–H23 1.132 1.083 -119.5
C9–H24 1.184 1.086 -213.3
C10–H25 0.988 1.094 434.7
C10–H26 1.032 1.094 205.4
C12–H27 1.063 1.082 72.6
C13–H28 1.073 1.080 23.9
C14–H29 1.167 1.081 -225.3
C15–H30 1.158 1.081 -196.8
C16–H31 1.207 1.083 -272.8

OB(O)C[C@H](O)[C@@H](O)Cc1ccccc1

Energy above the relaxed shape: 14.0 kJ/mol

atom  x (Å)   y (Å)   z (Å)   Fx (kJ/mol/Å)  Fy (kJ/mol/Å)  Fz (kJ/mol/Å)
O1    0.472   0.738   4.869   -0.6           0.9            -0.9
B2    0.557   -0.435  4.204   -0.2           0.0            -0.9
O3    0.962   -1.514  4.939   0.7            -1.9           -0.2
C4    0.193   -0.580  2.658   0.3            1.7            0.2
C5    0.282   0.707   1.856   11.5           0.6            -1.1
O6    -0.512  1.688   2.522   -1.1           -1.7           0.8
C7    -0.214  0.579   0.425   306.6          105.2          -4.6
O8    -0.197  1.910   -0.085  3.6            9.1            -1.1
C9    0.645   -0.344  -0.435  7.6            1.6            -0.1
C10   0.161   -0.366  -1.859  -1.4           0.1            2.7
C11   -0.872  -1.223  -2.242  1.1            1.0            -1.7
C12   -1.365  -1.208  -3.541  2.1            2.6            -1.0
C13   -0.834  -0.327  -4.479  -2.3           -3.4           1.2
C14   0.193   0.532   -4.110  1.5            1.9            0.5
C15   0.687   0.512   -2.808  -0.2           -1.7           -0.8
H16   0.119   1.422   4.286   0.0            -0.6           0.7
H17   1.023   -2.316  4.422   0.2            1.0            0.7
H18   -0.832  -0.962  2.585   -1.3           -1.6           -0.2
H19   0.838   -1.333  2.199   -0.5           0.6            0.5
H20   1.322   1.054   1.816   -0.2           0.2            2.0
H21   -0.593  2.430   1.914   -0.1           1.9            -1.2
H22   -1.162  0.237   0.447   -326.3         -115.4         6.4
H23   -0.527  1.896   -0.987  -0.7           0.4            -1.5
H24   0.609   -1.352  -0.020  0.2            -0.7           -0.3
H25   1.679   0.004   -0.393  1.2            -1.0           -0.3
H26   -1.286  -1.913  -1.517  -0.6           -0.5           0.7
H27   -2.160  -1.883  -3.822  -1.8           -1.2           -0.5
H28   -1.216  -0.316  -5.490  0.2            0.3            0.4
H29   0.615   1.216   -4.833  0.3            -0.1           -0.1
H30   1.494   1.175   -2.525  0.6            0.7            -0.2

Bond to hydrogen, length, relaxed length, force on H away from its neighbour:
O1–H16 0.966 0.966 -0.8
O3–H17 0.956 0.956 -1.2
C4–H18 1.096 1.096 1.8
C4–H19 1.093 1.093 -0.9
C5–H20 1.097 1.097 -0.2
O6–H21 0.963 0.963 2.2
C7–H22 1.008 1.096 346.2
O8–H23 0.961 0.961 1.6
C9–H24 1.091 1.091 0.5
C9–H25 1.092 1.092 0.8
C11–H26 1.083 1.083 1.0
C12–H27 1.080 1.080 2.2
C13–H28 1.081 1.081 -0.4
C14–H29 1.081 1.081 0.1
C15–H30 1.082 1.082 0.8